Calculated conformers (isolated molecules, atoms numbered as in the SMILES, hydrogens last, ±0.1 kcal/mol):

**CC(=O)[C@@H]1C[N@@]1[C@H]1CO1**

| conformer | shape | relative energy (kcal/mol) |
| --- | --- | --- |
| 1 | C1-C2-C4-C5 52°; C5-N6-C7-C8 -53° | 0.00 |
| 2 | C1-C2-C4-C5 33°; C5-N6-C7-C8 -54° | 0.04 |
| 3 | C1-C2-C4-C5 50°; C5-N6-C7-C8 -171° | 2.45 |
| 4 | C1-C2-C4-C5 54°; C5-N6-C7-C8 74° | 3.84 |

**CC(=O)[C@@H]1C[N@]1F**

| conformer | shape | relative energy (kcal/mol) |
| --- | --- | --- |
| 1 | C1-C2-C4-C5 162° | 0.00 |
| 2 | C1-C2-C4-C5 7° | 1.20 |

**CC(=O)[C@@H]1C[N@]1N**

| conformer | shape | relative energy (kcal/mol) |
| --- | --- | --- |
| 1 | C1-C2-C4-C5 -158°; C5-N6-N7-H14 -49°; hydrogen bond N7-H···O3 2.00 Å | 0.00 |
| 2 | C1-C2-C4-C5 -9°; C5-N6-N7-H14 -154° | 3.16 |

**CC(=O)[C@@H]1C[N@@]1S**

| conformer | shape | relative energy (kcal/mol) |
| --- | --- | --- |
| 1 | C1-C2-C4-C5 35°; C5-N6-S7-H14 176° | 0.00 |
| 2 | C1-C2-C4-C5 -164°; C5-N6-S7-H14 -140° | 1.40 |
| 3 | C1-C2-C4-C5 118°; C5-N6-S7-H14 -110° | 2.22 |

**CC(=O)C[C@@H]1C[N@@]1CCl**

| conformer | shape | relative energy (kcal/mol) |
| --- | --- | --- |
| 1 | C1-C2-C4-C5 -172°; C2-C4-C5-C6 145°; C6-N7-C8-Cl9 33° | 0.00 |
| 2 | C1-C2-C4-C5 100°; C2-C4-C5-C6 37°; C6-N7-C8-Cl9 37° | 1.14 |
| 3 | C1-C2-C4-C5 179°; C2-C4-C5-C6 -88°; C6-N7-C8-Cl9 37° | 1.30 |
| 4 | C1-C2-C4-C5 37°; C2-C4-C5-C6 144°; C6-N7-C8-Cl9 38° | 1.81 |
| 5 | C1-C2-C4-C5 81°; C2-C4-C5-C6 -91°; C6-N7-C8-Cl9 35° | 1.98 |